Bond lengths and angles, calculated (isolated molecules, atoms numbered as in the SMILES, hydrogens last)

OCCc1c(C(F)F)ccnc1/C=N/O

bond: length (Å)
O1-C2: 1.426
C2-C3: 1.519
C3-C4: 1.506
C4:C5: 1.399
C5-C6: 1.507
C6-F7: 1.366
C6-F8: 1.357
C5:C9: 1.386
C9:C10: 1.387
C10:N11: 1.327
N11:C12: 1.344
C12-C13: 1.472
C13=N14: 1.278
N14-O15: 1.398
C12:C4: 1.407
O1-H16: 0.958
C2-H17: 1.090
C2-H18: 1.093
C3-H19: 1.088
C3-H20: 1.087
C6-H21: 1.086
C9-H22: 1.079
C10-H23: 1.082
C13-H24: 1.086
O15-H25: 0.960

angle: value (degrees)
O1-C2-C3: 107.7
C2-C3-C4: 112.5
C3-C4-C5: 121.2
C3-C4-C12: 122.2
C5-C4-C12: 116.5
C4-C5-C6: 120.3
C4-C5-C9: 120.2
C6-C5-C9: 119.5
C5-C6-F7: 109.6
C5-C6-F8: 110.5
F7-C6-F8: 106.6
C5-C9-C10: 118.4
C9-C10-N11: 123.0
C10-N11-C12: 118.5

OCCc1c(C(F)F)ccnc1/C=N\O

bond: length (Å)
O1-C2: 1.422
C2-C3: 1.520
C3-C4: 1.509
C4:C5: 1.395
C5-C6: 1.508
C6-F7: 1.364
C6-F8: 1.355
C5:C9: 1.389
C9:C10: 1.384
C10:N11: 1.330
N11:C12: 1.345
C12-C13: 1.467
C13=N14: 1.292
N14-O15: 1.361
C12:C4: 1.410
O1-H16: 0.958
C2-H17: 1.092
C2-H18: 1.093
C3-H19: 1.088
C3-H20: 1.089
C6-H21: 1.086
C9-H22: 1.078
C10-H23: 1.081
C13-H24: 1.079
O15-H25: 0.987

angle: value (degrees)
O1-C2-C3: 107.3
C2-C3-C4: 112.4
C3-C4-C5: 121.6
C3-C4-C12: 121.3
C5-C4-C12: 117.1
C4-C5-C6: 120.3
C4-C5-C9: 120.1
C6-C5-C9: 119.5
C5-C6-F7: 109.6
C5-C6-F8: 110.5
F7-C6-F8: 106.7
C5-C9-C10: 118.5
C9-C10-N11: 122.7
C10-N11-C12: 119.2

OCCc1c(F)cccc1OC[C@@H]1CCCc2n[nH]nc2CC1

bond: length (Å)
O1-C2: 1.421
C2-C3: 1.518
C3-C4: 1.501
C4:C5: 1.383
C5-F6: 1.346
C5:C7: 1.386
C7:C8: 1.385
C8:C9: 1.394
C9:C10: 1.392
C10-O11: 1.358
O11-C12: 1.421
C12-C13: 1.515
C13-C14: 1.543
C14-C15: 1.530
C15-C16: 1.533
C16-C17: 1.492
C17:N18: 1.334
N18:N19: 1.323
N19:N20: 1.324
N20:C21: 1.333
C21-C22: 1.488
C22-C23: 1.534
C10:C4: 1.405
C23-C13: 1.528
C21:C17: 1.408
O1-H24: 0.958
C2-H25: 1.094
C2-H26: 1.094
C3-H27: 1.088
C3-H28: 1.089
C7-H29: 1.079
C8-H30: 1.080
C9-H31: 1.078
C12-H32: 1.094
C12-H33: 1.096
C13-H34: 1.093
C14-H35: 1.091
C14-H36: 1.094
C15-H37: 1.092
C15-H38: 1.092
C16-H39: 1.094
C16-H40: 1.089
N19-H41: 1.003
C22-H42: 1.089
C22-H43: 1.091
C23-H44: 1.092
C23-H45: 1.094

angle: value (degrees)
O1-C2-C3: 107.3
C2-C3-C4: 111.5
C3-C4-C5: 122.4
C3-C4-C10: 121.1
C5-C4-C10: 116.5
C4-C5-F6: 118.1
C4-C5-C7: 124.0
F6-C5-C7: 117.9
C5-C7-C8: 117.8
C7-C8-C9: 121.0
C8-C9-C10: 119.3
C9-C10-O11: 124.1
C9-C10-C4: 121.4
O11-C10-C4: 114.5

OCCc1c(/N=C/c2c[nH]nn2)ccc2c1CCCC2

bond: length (Å)
O1-C2: 1.416
C2-C3: 1.531
C3-C4: 1.513
C4:C5: 1.402
C5-N6: 1.412
N6=C7: 1.276
C7-C8: 1.450
C8:C9: 1.377
C9:N10: 1.344
N10:N11: 1.346
N11:N12: 1.297
C5:C13: 1.393
C13:C14: 1.383
C14:C15: 1.394
C15:C16: 1.403
C16-C17: 1.515
C17-C18: 1.524
C18-C19: 1.519
C19-C20: 1.519
C16:C4: 1.408
N12:C8: 1.365
C20-C15: 1.511
O1-H21: 0.971
C2-H22: 1.096
C2-H23: 1.091
C3-H24: 1.091
C3-H25: 1.088
C7-H26: 1.091
C9-H27: 1.075
N10-H28: 1.004
C13-H29: 1.082
C14-H30: 1.083
C17-H31: 1.095
C17-H32: 1.090
C18-H33: 1.090
C18-H34: 1.093
C19-H35: 1.093
C19-H36: 1.090
C20-H37: 1.095
C20-H38: 1.091

angle: value (degrees)
O1-C2-C3: 113.4
C2-C3-C4: 114.2
C3-C4-C5: 119.4
C3-C4-C16: 121.5
C5-C4-C16: 119.1
C4-C5-N6: 117.4
C4-C5-C13: 120.9
N6-C5-C13: 121.5
C5-N6-C7: 120.7
N6-C7-C8: 120.0
C7-C8-C9: 129.5
C7-C8-N12: 121.9
C9-C8-N12: 108.6
C8-C9-N10: 103.4

OCCc1c(N[C@@H]2CCCc3nnccc32)c[nH]c1F

bond: length (Å)
O1-C2: 1.414
C2-C3: 1.526
C3-C4: 1.499
C4:C5: 1.439
C5-N6: 1.419
N6-C7: 1.482
C7-C8: 1.526
C8-C9: 1.522
C9-C10: 1.522
C10-C11: 1.505
C11:N12: 1.338
N12:N13: 1.327
N13:C14: 1.332
C14:C15: 1.389
C15:C16: 1.383
C5:C17: 1.371
C17:N18: 1.381
N18:C19: 1.354
C19-F20: 1.328
C19:C4: 1.365
C16-C7: 1.510
C16:C11: 1.401
O1-H21: 0.972
C2-H22: 1.089
C2-H23: 1.095
C3-H24: 1.092
C3-H25: 1.092
N6-H26: 1.012
C7-H27: 1.092
C8-H28: 1.090
C8-H29: 1.093
C9-H30: 1.089
C9-H31: 1.094
C10-H32: 1.089
C10-H33: 1.094
C14-H34: 1.081
C15-H35: 1.083
C17-H36: 1.075
N18-H37: 1.002

angle: value (degrees)
O1-C2-C3: 113.0
C2-C3-C4: 113.8
C3-C4-C5: 130.3
C3-C4-C19: 125.5
C5-C4-C19: 104.0
C4-C5-N6: 124.5
C4-C5-C17: 108.8
N6-C5-C17: 126.7
C5-N6-C7: 115.2
N6-C7-C8: 113.9
N6-C7-C16: 107.3
C8-C7-C16: 111.6
C7-C8-C9: 110.8
C8-C9-C10: 110.0